**Conformers, computed (gas phase, atoms numbered as in the SMILES, hydrogens last, machine-learned potential, ±0.1 kcal/mol)**

CC(=O)/C=C/C=N/OC(F)(F)F

conformer  shape                                                                     energy above the lowest (kcal/mol)
1          C1-C2-C4-C5 0°; C4-C5-C6-N7 -180°; C6-N7-O8-C9 -180°; N7-O8-C9-F10 -61°   0.00
2          C1-C2-C4-C5 179°; C4-C5-C6-N7 180°; C6-N7-O8-C9 -180°; N7-O8-C9-F10 180°  0.60
3          C1-C2-C4-C5 179°; C4-C5-C6-N7 10°; C6-N7-O8-C9 -179°; N7-O8-C9-F10 180°   2.89
4          C1-C2-C4-C5 0°; C4-C5-C6-N7 1°; C6-N7-O8-C9 180°; N7-O8-C9-F10 -180°      3.51

18
CC(=O)/C=C/C=N/OC(F)(F)F conformer 1, 0.00 kcal/mol
C -3.3078 -0.6130 -0.3730
C -2.3731 -1.7827 -0.5350
O -2.7814 -2.8987 -0.7900
C -0.9149 -1.5670 -0.3805
C -0.3522 -0.3812 -0.1027
C 1.0810 -0.2282 0.0353
N 1.5384 0.9362 0.3035
O 2.9445 0.8676 0.3944
C 3.4318 2.1103 0.6815
F 3.1334 2.9955 -0.2572
F 4.7430 1.9818 0.7519
F 2.9794 2.5719 1.8375
H -3.0747 0.1656 -1.0990
H -3.2084 -0.1787 0.6215
H -4.3260 -0.9563 -0.5208
H -0.3093 -2.4556 -0.5112
H -0.9464 0.5130 0.0305
H 1.7427 -1.0805 -0.0866

18
CC(=O)/C=C/C=N/OC(F)(F)F conformer 2, 0.60 kcal/mol
C 3.7265 1.2892 0.6718
C 2.6594 0.7543 -0.2423
O 2.8519 0.5519 -1.4226
C 1.3337 0.4816 0.3830
C 0.3077 0.0235 -0.3478
C -0.9868 -0.2529 0.2349
N -1.9164 -0.6876 -0.5301
O -3.0818 -0.8933 0.2396
C -4.0716 -1.3660 -0.5729
F -5.1251 -1.5474 0.2019
F -3.7485 -2.5182 -1.1396
F -4.3844 -0.5102 -1.5337
H 3.3892 2.2223 1.1248
H 3.9055 0.5831 1.4834
H 4.6432 1.4559 0.1165
H 1.2211 0.6639 1.4453
H 0.4383 -0.1523 -1.4078
H -1.1618 -0.0977 1.2955

18
CC(=O)/C=C/C=N/OC(F)(F)F conformer 3, 2.89 kcal/mol
C -3.0903 -0.1635 1.7538
C -2.1969 -1.1240 1.0206
O -2.4408 -2.3106 0.9435
C -0.9839 -0.5372 0.3820
C -0.1253 -1.3222 -0.2816
C 1.0912 -0.8553 -0.9381
N 1.4986 0.3415 -0.7504
O 2.6759 0.5494 -1.5016
C 3.1206 1.8201 -1.2815
F 4.2181 1.9553 -2.0018
F 3.4103 2.0382 -0.0073
F 2.2395 2.7340 -1.6613
H -3.9318 -0.6945 2.1859
H -2.5253 0.3444 2.5360
H -3.4469 0.6042 1.0660
H -0.8156 0.5288 0.4641
H -0.3461 -2.3798 -0.3476
H 1.6488 -1.5289 -1.5807

18
CC(=O)/C=C/C=N/OC(F)(F)F conformer 4, 3.51 kcal/mol
C -0.0248 -2.5933 -2.3830
C -0.2125 -2.5120 -0.8897
O -0.4330 -3.5039 -0.2227
C -0.1275 -1.1950 -0.2167
C 0.1075 -0.0425 -0.8620
C 0.1911 1.2648 -0.2148
N 0.0479 1.3625 1.0511
O 0.1695 2.7163 1.4254
C 0.0052 2.8161 2.7773
F 0.1270 4.0979 3.0668
F 0.9209 2.1326 3.4457
F -1.1873 2.3954 3.1693
H -0.7698 -1.9861 -2.8970
H 0.9601 -2.2229 -2.6664
H -0.1257 -3.6288 -2.6900
H -0.2712 -1.2133 0.8557
H 0.2479 -0.0380 -1.9343
H 0.3745 2.1502 -0.8147

CC(=O)/C=C\C=N\OC(F)(F)F

conformer  shape                                                                       energy above the lowest (kcal/mol)
1          C1-C2-C4-C5 180°; C4-C5-C6-N7 -180°; C6-N7-O8-C9 -180°; N7-O8-C9-F10 -180°  0.00
2          C1-C2-C4-C5 -2°; C4-C5-C6-N7 -179°; C6-N7-O8-C9 -178°; N7-O8-C9-F10 61°     2.94
3          C1-C2-C4-C5 -34°; C4-C5-C6-N7 -38°; C6-N7-O8-C9 178°; N7-O8-C9-F10 179°     5.99

18
CC(=O)/C=C\C=N\OC(F)(F)F conformer 1, 0.00 kcal/mol
C 3.3479 -1.7888 -0.0469
C 2.0906 -0.9929 0.1773
O 1.9168 -0.3403 1.1876
C 1.0878 -1.0658 -0.9206
C -0.1077 -0.4511 -0.9479
C -0.6569 0.4020 0.0909
N -1.8207 0.8826 -0.1458
O -2.2188 1.6830 0.9452
C -3.4610 2.1865 0.6929
F -3.7791 2.9244 1.7400
F -3.4861 2.9454 -0.3931
F -4.3698 1.2334 0.5449
H 4.0169 -1.6693 0.7984
H 3.8384 -1.4565 -0.9625
H 3.0989 -2.8423 -0.1797
H 1.3622 -1.6761 -1.7715
H -0.7472 -0.5855 -1.8109
H -0.1124 0.6112 1.0016

18
CC(=O)/C=C\C=N\OC(F)(F)F conformer 2, 2.94 kcal/mol
C -1.9939 1.4762 1.0313
C -2.4947 0.0904 1.3435
O -3.5695 -0.0663 1.8909
C -1.7171 -1.1307 1.0055
C -0.5353 -1.2835 0.3796
C 0.3483 -0.2660 -0.1565
N 1.4172 -0.6856 -0.7254
O 2.1601 0.4232 -1.1803
C 3.2803 -0.0278 -1.8192
F 2.9875 -0.7686 -2.8770
F 3.9349 1.0477 -2.2136
F 4.0598 -0.7412 -1.0217
H -2.7243 2.1915 1.3947
H -1.8662 1.6061 -0.0431
H -1.0351 1.6598 1.5149
H -2.2291 -2.0269 1.3305
H -0.1668 -2.2921 0.2397
H 0.1439 0.7937 -0.0939

18
CC(=O)/C=C\C=N\OC(F)(F)F conformer 3, 5.99 kcal/mol
C 1.7631 -0.7541 0.4406
C 2.0314 0.6897 0.1016
O 2.9818 0.9994 -0.5885
C 1.2039 1.8000 0.6622
C -0.1026 1.8270 0.9634
C -1.0860 0.7690 0.7472
N -1.0290 0.0619 -0.3139
O -2.0727 -0.8948 -0.2840
C -2.0444 -1.6129 -1.4434
F -3.0220 -2.4942 -1.3546
F -2.2391 -0.8548 -2.5105
F -0.8960 -2.2578 -1.6051
H 1.1414 -0.8682 1.3250
H 2.7236 -1.2401 0.5920
H 1.2635 -1.2333 -0.3984
H 1.7758 2.7084 0.8031
H -0.5052 2.7336 1.3980
H -1.8877 0.6210 1.4652

CC(=O)C[C@@H](C)COc1nnc(C(=O)F)n1CCl

conformer  shape                                                                                     energy above the lowest (kcal/mol)
1          C1-C2-C4-C5 165°; C2-C4-C5-C6 170°; C4-C5-C7-O8 -71°; C5-C7-O8-C9 98°; C7-O8-C9-N10 -7°   0.00
2          C1-C2-C4-C5 158°; C2-C4-C5-C6 159°; C4-C5-C7-O8 56°; C5-C7-O8-C9 175°; C7-O8-C9-N10 6°    0.16
3          C1-C2-C4-C5 -169°; C2-C4-C5-C6 -56°; C4-C5-C7-O8 -74°; C5-C7-O8-C9 90°; C7-O8-C9-N10 11°  0.35
4          C1-C2-C4-C5 164°; C2-C4-C5-C6 172°; C4-C5-C7-O8 -58°; C5-C7-O8-C9 171°; C7-O8-C9-N10 8°   0.90
5          C1-C2-C4-C5 -57°; C2-C4-C5-C6 178°; C4-C5-C7-O8 177°; C5-C7-O8-C9 -77°; C7-O8-C9-N10 -4°  0.94

Clc1ccc(/C=N/Cc2ccco2)cc1

conformer  shape                                                 energy above the lowest (kcal/mol)
1          C4-C5-C6-N7 1°; C6-N7-C8-C9 111°; N7-C8-C9-C10 109°   0.00
2          C4-C5-C6-N7 -1°; C6-N7-C8-C9 -124°; N7-C8-C9-C10 5°   0.30
3          C4-C5-C6-N7 0°; C6-N7-C8-C9 -122°; N7-C8-C9-C10 104°  0.67